# Geometry and vibrations, calculated (isolated molecules, Å, at the energy minimum)

## O[C@H]1COCN[C@H]1CCCC[C@H]1CCCCO1, C13H25NO3

42
C13H25NO3
H 0.3125 1.4106 2.0897
H 3.5840 -1.3732 4.0198
C -0.9284 0.9014 -1.7819
H 1.7058 -1.2370 0.8163
H 0.8765 2.3635 -0.1109
H -1.0863 2.9426 -1.1161
C 0.4842 0.6155 -1.3099
O 2.6893 -3.0229 3.2752
H -1.0516 1.3716 1.0092
H 0.6720 -1.6507 4.1454
C 1.8366 -0.7852 2.9020
H -0.8960 -0.6993 2.3025
H -3.8299 1.7034 -4.1792
H -2.4825 -0.4213 -4.3301
C -0.0655 0.9349 1.1828
H -0.4505 2.7411 -2.7496
O -1.1098 0.1443 -2.9729
H -2.1537 1.9940 -4.6445
H 1.7392 -4.5202 2.3190
H 3.7410 -1.5643 2.2536
C -2.6005 2.5685 -2.6151
C -2.7978 1.6651 -3.8264
N 0.7547 -2.7101 2.0101
H 1.8839 0.9935 0.2600
H -1.6533 0.5395 -1.0366
C 1.0497 -1.3112 1.6986
C 1.9777 -3.4735 2.1513
H 1.1717 0.9440 -2.0924
H -0.7421 -1.0275 0.5851
H 0.1534 -3.1207 1.3069
H 2.6265 -3.3785 1.2635
C 0.8585 1.2791 0.0136
C -2.4354 0.2362 -3.4645
H -3.3385 2.3097 -1.8499
O 1.0303 -0.7594 4.0610
C -0.2447 -0.5587 1.4402
C -1.2002 2.3761 -2.0417
H 0.5949 -0.4685 -1.2366
H 2.1621 0.2405 2.7235
C 3.0628 -1.6626 3.1113
H -3.1326 -0.1437 -2.7049
H -2.7678 3.6132 -2.8779

Frequencies (harmonic, cm-1): 26, 34, 40, 65, 81, 116, 157, 196, 217, 234, 249, 292, 296, 339, 342, 352, 406, 419, 438, 441, 452, 482, 487, 543, 567, 582, 625, 705, 721, 778, 824, 838, 847, 852, 872, 902, 912, 921, 944, 970, 982, 989, 998, 1013, 1041, 1063, 1073, 1076, 1088, 1108, 1124, 1130, 1136, 1140, 1152, 1178, 1188, 1208, 1211, 1227, 1248, 1256, 1271, 1293, 1296, 1306, 1317, 1326, 1338, 1343, 1352, 1353, 1360, 1372, 1385, 1388, 1391, 1398, 1401, 1418, 1420, 1426, 1434, 1436, 1478, 1478, 1485, 1486, 1492, 1497, 1502, 1505, 1510, 1511, 1522, 2911, 2938, 2952, 2973, 2986, 3021, 3021, 3028, 3032, 3036, 3037, 3040, 3067, 3075, 3080, 3081, 3084, 3085, 3090, 3094, 3105, 3122, 3128, 3530, 3772
Zero-point energy: 1005 kJ/mol
Entropy at 298.15 K (vibrations below 60 cm^-1 counted as 60): 541.0 J/(mol K)
Rotational constants (GHz): 1.175, 0.175, 0.165

## O[C@H]1COCN[C@@H]1CCCC[C@H]1CCCCO1, C13H25NO3

42
C13H25NO3
H 1.2019 -0.8156 4.7036
H 2.8711 -0.6072 1.0395
H 1.0172 0.8099 -2.9807
H 1.6149 1.5051 1.2626
C 2.8594 -1.1995 3.5754
H 2.8813 1.7772 3.7372
H -2.7649 0.7326 -0.3754
H 0.2709 -0.7387 -3.4133
H -1.6797 -1.3665 -2.2915
H 4.0016 0.7497 1.2554
H -1.9400 -0.7177 -4.7797
H 0.8074 -1.4027 1.6226
H -1.1136 -1.7770 0.0324
H 2.4928 -1.9987 2.9131
C 1.0423 0.2924 2.9672
H -3.4825 -0.8295 -0.7275
O -0.6478 0.3697 -1.9389
C 2.0757 1.0763 2.1512
O 2.5659 2.1626 2.9121
H -3.7166 -0.2593 -3.1404
C -2.5300 -0.3023 -0.6395
H -3.0194 1.3197 -2.7765
C -2.0710 0.3115 -4.4321
H -2.3321 -1.3727 1.2216
H -0.8242 2.0308 -4.0608
H -0.4348 -1.2440 2.8446
N 1.8067 -0.3275 4.0569
H 3.3647 -1.6470 4.4272
H 0.3796 1.0315 3.4229
C -2.7796 0.2976 -3.0819
H -0.1207 0.5199 0.3671
C -1.6787 -0.9423 0.4586
H -2.6749 0.8259 -5.1796
C -0.7039 0.9700 -4.2907
C 0.0672 0.3110 -3.1621
C -0.7149 0.0263 1.1343
C 3.2217 0.1649 1.7357
H -1.2914 0.8073 1.6403
C 0.1853 -0.6728 2.1452
H -0.1325 0.8932 -5.2173
O 3.8152 -0.4433 2.8747
C -1.8898 -0.3208 -2.0135

Frequencies (harmonic, cm-1): 12, 24, 34, 76, 86, 113, 139, 176, 183, 204, 225, 244, 261, 277, 337, 354, 403, 428, 431, 446, 461, 472, 497, 532, 555, 571, 587, 698, 737, 776, 808, 832, 841, 865, 868, 882, 914, 934, 952, 962, 983, 998, 1023, 1039, 1047, 1070, 1077, 1088, 1094, 1098, 1115, 1125, 1129, 1140, 1155, 1166, 1187, 1200, 1208, 1235, 1245, 1254, 1283, 1288, 1295, 1308, 1316, 1324, 1330, 1334, 1345, 1360, 1364, 1366, 1380, 1387, 1391, 1392, 1400, 1410, 1419, 1423, 1436, 1443, 1475, 1478, 1482, 1488, 1489, 1492, 1498, 1501, 1510, 1514, 1531, 2937, 2941, 2976, 2995, 3009, 3012, 3020, 3022, 3025, 3031, 3038, 3046, 3056, 3069, 3073, 3081, 3084, 3091, 3095, 3103, 3115, 3117, 3127, 3542, 3780
Zero-point energy: 1003 kJ/mol
Entropy at 298.15 K (vibrations below 60 cm^-1 counted as 60): 549.1 J/(mol K)
Rotational constants (GHz): 0.933, 0.180, 0.165

## O[C@H]1COCSC1, C4H8O2S

15
C4H8O2S
O 0.3971 0.3308 -2.0125
C -1.2524 0.6135 -0.2559
S -0.2440 1.7864 0.6852
H -0.9950 -1.0503 -1.5802
C 0.5364 -1.1518 -0.1050
C -0.3603 -0.3477 -1.0365
O 1.4166 -0.3254 0.6423
H 1.4633 1.0235 2.1419
C 0.7267 0.5127 1.5289
H 0.0569 -0.0753 2.1653
H -1.8629 1.1963 -0.9417
H -1.9068 0.0680 0.4261
H -0.0782 -1.7521 0.5776
H 0.9317 0.9818 -1.5442
H 1.1710 -1.8106 -0.6914

Frequencies (harmonic, cm-1): 161, 176, 294, 343, 373, 409, 475, 492, 674, 735, 789, 825, 869, 936, 960, 1022, 1062, 1115, 1132, 1205, 1242, 1282, 1311, 1340, 1343, 1360, 1406, 1432, 1462, 1478, 1495, 2994, 3006, 3048, 3064, 3128, 3130, 3139, 3774
Zero-point energy: 326 kJ/mol
Entropy at 298.15 K (vibrations below 60 cm^-1 counted as 60): 338.4 J/(mol K)
Rotational constants (GHz): 3.008, 2.359, 1.684